## Electron affinities of radicals, computed (gas phase, 298.15 K, ±0.5 kcal/mol)

radical: anion, electron affinity (kcal/mol)
[CH2]C(=O)N(C)CC=C: C=CCN(C)C([CH2-])=O, 37.8